Bonds broken and formed (calculated, gas phase, 298.15 K, bond dissociation enthalpies in kJ/mol, ±1.7 kJ/mol):

ethynylacetylene, C#CC#C + hydrogen chloride, Cl → chloroacetylene, C#CCl + acetylene, C#C
Broken: C-C in ethynylacetylene, C#CC#C 676.0, Cl-H in hydrogen chloride, Cl 431.1
Formed: C-Cl in chloroacetylene, C#CCl 458.6, C-H in acetylene, C#C 557.2
ΔH = 1107.1 - 1015.8 = 91.3 kJ/mol